## Computed reaction thermochemistry (gas phase, 298.15 K, ±0.6 kcal/mol)

reaction: ΔH (kcal/mol)
O=C(O)C1C(=O)NC1CO = O=CC1NC(=O)C1C(=O)O + [H][H]: 22.7
O=C(O)C1C(=O)NC1CO + ClCl = O=C(O)C1C(=O)NC1C(O)Cl + Cl: -31.8